Conformers of C=C[C@H](S/C=C/P(C)C)S(C)(=O)=O (calculated, gas phase, atoms numbered as in the SMILES, hydrogens last, ±0.4 kJ/mol):

conformer: shape | relative energy (kJ/mol)
1: C1-C2-C3-S4 0°; C2-C3-S4-C5 163°; C3-S4-C5-C6 153°; C5-C6-P7-C8 -140°; C2-C3-S10-C11 67° | 0.0
2: C1-C2-C3-S4 -123°; C2-C3-S4-C5 -52°; C3-S4-C5-C6 150°; C5-C6-P7-C8 -123°; C2-C3-S10-C11 179° | 1.7
3: C1-C2-C3-S4 -145°; C2-C3-S4-C5 164°; C3-S4-C5-C6 174°; C5-C6-P7-C8 -133°; C2-C3-S10-C11 58° | 4.2
4: C1-C2-C3-S4 -117°; C2-C3-S4-C5 -48°; C3-S4-C5-C6 150°; C5-C6-P7-C8 142°; C2-C3-S10-C11 -57° | 4.5
5: C1-C2-C3-S4 -131°; C2-C3-S4-C5 151°; C3-S4-C5-C6 161°; C5-C6-P7-C8 -121°; C2-C3-S10-C11 171° | 5.9